Enthalpies of homolysis of CC(=O)Nc1cccnc1O (computed, gas phase, 298.15 K, ±2 kJ/mol)

bond: radicals formed | enthalpy of homolysis (kJ/mol)
C-N: C[C]=O (acetyl radical) + [NH]c1cccnc1O | 344.0
O-H: CC(=O)Nc1cccnc1[O] + [H] (hydrogen atom) | 368.4
C-C: [CH3] (methyl radical) + O=[C]Nc1cccnc1O | 371.5
N-H: CC(=O)[N]c1cccnc1O + [H] (hydrogen atom) | 408.6
C-H: [CH2]C(=O)Nc1cccnc1O + [H] (hydrogen atom) | 409.6
C-H: CC(=O)Nc1cc[c]nc1O + [H] (hydrogen atom) | 459.8
C-N: CC([NH])=O + Oc1[c]cccn1 | 473.2
C-H: CC(=O)Nc1[c]ccnc1O + [H] (hydrogen atom) | 475.5
C-H: CC(=O)Nc1c[c]cnc1O + [H] (hydrogen atom) | 478.6
C-O: CC(=O)Nc1[c]nccc1 + [OH] (hydroxyl radical) | 481.0